# Computed conformers of CC(=O)NCBC(=O)O (gas phase, atoms numbered as in the SMILES, hydrogens last, from a machine-learned potential, ±0.1 kcal/mol)

conformer: shape, ΔE (kcal/mol)
- 1: C1-C2-N4-C5 -178°; C2-N4-C5-B6 -168°; N4-C5-B6-C7 -171°; C5-B6-C7-O8 89°; B6-C7-O9-H17 -179°, 0.00
- 2: C1-C2-N4-C5 179°; C2-N4-C5-B6 -178°; N4-C5-B6-C7 -180°; C5-B6-C7-O8 -179°; B6-C7-O9-H17 -180°, 2.96